# Calculated geometry (isolated molecules, Å, at the energy minimum)

11
C2H4N4O
N -0.679 0.177 -0.249
C 0.661 0.044 -0.511
H 2.200 0.245 -1.717
H 0.846 -0.303 -2.479
O -1.957 -0.041 1.696
C -0.768 -0.081 1.084
N 1.194 0.319 -1.763
N 0.380 -0.356 1.608
H -1.397 0.535 -0.850
N 1.315 -0.284 0.561
H -1.794 -0.256 2.620
SMILES: Nc1nnc(O)[nH]1

15
C4H3BrN4O3
N -0.618 -1.667 1.596
H 2.540 2.723 -0.162
O -1.191 -1.528 -2.141
N 1.562 1.040 0.945
H -0.347 -1.702 2.565
O 1.898 2.434 -0.822
N 0.923 0.045 1.561
C 1.234 1.407 -0.272
C -0.047 -0.608 0.936
C -0.408 -0.269 -0.388
N -1.450 -1.046 -1.056
H -1.600 -1.807 1.428
O -2.509 -1.169 -0.449
C 0.224 0.769 -1.018
Br -0.210 1.378 -2.723
SMILES: Nc1nnc(O)c(Br)c1[N+](=O)[O-]

20
C6H6N6O2
N 0.762 -1.044 0.204
C -1.096 -0.486 1.696
H 3.457 -0.833 -1.329
C 1.404 -0.667 -0.880
H -2.847 3.255 -0.298
C -0.576 0.871 -0.204
C -1.678 1.695 0.212
H -1.570 2.914 -1.403
N -1.954 2.833 -0.479
N -2.399 1.395 1.264
O 2.799 -2.601 -0.508
N 0.120 1.178 -1.321
O -0.828 -1.555 2.461
H 2.141 -2.575 0.196
C -0.265 -0.251 0.556
C 2.580 -1.486 -1.325
H 2.406 -1.796 -2.358
N -2.088 0.290 2.006
H -1.481 -1.548 3.171
N 1.112 0.411 -1.663
SMILES: Nc1nnc(O)c2nc(CO)nnc12

23
C5H7N7O4
N 2.933 1.575 -1.020
O -1.428 -3.520 1.112
C -1.032 -0.573 0.707
H -0.978 2.499 -0.092
H -0.651 -3.864 0.664
C 2.198 0.541 -1.232
O -1.983 0.630 2.186
N -0.339 2.877 -0.781
H 0.034 -0.678 -2.297
H -0.144 3.852 -0.612
N -0.865 -2.664 2.109
N 2.048 2.640 -0.760
C -1.279 -1.359 1.874
H -1.235 -2.985 2.996
H -1.112 0.523 -1.612
H 3.550 -0.690 -1.565
N -1.468 0.633 0.905
N 0.860 0.814 -1.137
O -0.447 -1.029 -0.398
C 0.843 2.168 -0.844
N -1.874 -0.614 2.755
C -0.216 -0.069 -1.436
O 2.588 -0.707 -1.521
SMILES: Nc1nnc(O)n1COc1nonc1NO

19
C5H7N3O3S
N 3.439 0.169 -2.439
H -2.402 0.822 -0.287
H -3.114 -0.853 -0.091
C -2.546 -0.044 0.340
H -3.220 -0.461 2.422
N 0.428 -0.960 -1.103
H -1.178 -1.495 1.379
H 3.732 -0.512 -3.118
O 2.014 0.518 -0.649
O 0.905 0.182 2.258
O -0.328 1.900 0.964
C 2.311 -0.181 -1.768
C -2.611 0.189 1.813
H 4.179 0.543 -1.871
H -2.510 1.206 2.158
N 1.424 -1.068 -2.087
C -1.387 -0.451 1.203
C 0.822 -0.038 -0.304
S 0.040 0.535 1.179
SMILES: Nc1nnc(S(=O)(=O)C2CC2)o1

19
C7H6N4OS
N 1.426 -0.664 1.114
C 2.650 0.016 -0.858
C 0.270 0.292 -0.837
N -0.869 0.688 -1.431
C 0.299 -0.258 0.462
N -2.011 0.559 -0.798
C -2.064 0.032 0.439
H 0.267 1.290 -3.197
H -3.335 -0.183 1.999
N -3.309 -0.123 0.996
O -1.011 -0.883 2.359
H -0.102 -1.097 2.624
C 1.519 0.431 -1.520
H 3.451 -0.839 0.953
H -4.024 0.447 0.577
C 2.548 -0.520 0.447
S 1.596 1.104 -3.121
C -0.922 -0.385 1.115
H 3.623 0.094 -1.321
SMILES: Nc1nnc2c(S)ccnc2c1O